## Bond dissociation enthalpies, computed (gas phase, 298.15 K, some bonds left out, machine-learned potential, ±0.6 kcal/mol)

### CNC(=O)NCC(C)C

bond: radicals formed | bond dissociation enthalpy (kcal/mol)
C-H: [CH2]C(C)CNC(=O)NC + hydrogen atom, [H] | 101.6
N-H: CNC(=O)[N]CC(C)C + hydrogen atom, [H] | 101.1
N-H: C[N]C(=O)NCC(C)C + hydrogen atom, [H] | 100.6
C-H: CNC(=O)NC[C](C)C + hydrogen atom, [H] | 97.3
C-H: [CH2]NC(=O)NCC(C)C + hydrogen atom, [H] | 94.0
C-H: CNC(=O)N[CH]C(C)C + hydrogen atom, [H] | 93.6
C-N: CN[C]=O + CC(C)C[NH] | 93.6
C-N: C[NH] + CC(C)CN[C]=O | 93.3
C-N: CNC([NH])=O + [CH2]C(C)C | 90.8
C-C: C[CH]CNC(=O)NC + methyl radical, [CH3] | 89.0
C-N: methyl radical, [CH3] + CC(C)CNC([NH])=O | 88.6
C-C: [CH2]NC(=O)NC + isopropyl radical, C[CH]C | 82.0

### C=CC(NC=Cc1ccncc1)C(C)C

C-C: [CH]=CNC(C=C)C(C)C + [c]1ccncc1 | 118.8
C-H: C=CC(NC=Cc1[c]cncc1)C(C)C + hydrogen atom, [H] | 112.2
C-H: [CH]=CC(NC=Cc1ccncc1)C(C)C + hydrogen atom, [H] | 110.7
C-H: C=[C]C(NC=Cc1ccncc1)C(C)C + hydrogen atom, [H] | 108.6
C-H: C=CC(NC=Cc1c[c]ncc1)C(C)C + hydrogen atom, [H] | 107.0
C-H: C=CC(NC=[C]c1ccncc1)C(C)C + hydrogen atom, [H] | 106.6
C-H: C=CC(N[C]=Cc1ccncc1)C(C)C + hydrogen atom, [H] | 105.1
C-H: [CH2]C(C)C(C=C)NC=Cc1ccncc1 + hydrogen atom, [H] | 101.8
C-N: C=CC([NH])C(C)C + [CH]=Cc1ccncc1 | 101.2
C-H: C=CC(NC=Cc1ccncc1)[C](C)C + hydrogen atom, [H] | 97.0
C-C: vinyl radical, [CH]=C + CC(C)[CH]NC=Cc1ccncc1 | 91.1
C-C: C=CC([CH]C)NC=Cc1ccncc1 + methyl radical, [CH3] | 88.8
N-H: C=CC([N]C=Cc1ccncc1)C(C)C + hydrogen atom, [H] | 80.7
C-H: C=C[C](NC=Cc1ccncc1)C(C)C + hydrogen atom, [H] | 78.0
C-C: C=C[CH]NC=Cc1ccncc1 + isopropyl radical, C[CH]C | 65.5
C-N: C=C[CH]C(C)C + [NH]C=Cc1ccncc1 | 54.0

### FC(F)(F)c1ccc2ccccc2n1

C-F: fluorine atom, [F] + F[C](F)c1ccc2ccccc2n1 | 117.7
C-H: FC(F)(F)c1ccc2ccc[c]c2n1 + hydrogen atom, [H] | 115.3
C-H: FC(F)(F)c1[c]cc2ccccc2n1 + hydrogen atom, [H] | 114.4
C-H: FC(F)(F)c1ccc2[c]cccc2n1 + hydrogen atom, [H] | 113.2
C-H: FC(F)(F)c1ccc2c[c]ccc2n1 + hydrogen atom, [H] | 113.2
C-H: FC(F)(F)c1c[c]c2ccccc2n1 + hydrogen atom, [H] | 113.1
C-H: FC(F)(F)c1ccc2cc[c]cc2n1 + hydrogen atom, [H] | 112.9
C-C: F[C](F)F + [c]1ccc2ccccc2n1 | 102.8

### CC(=O)c1ccc2cc(C(F)(F)F)oc2c1

C-H: CC(=O)c1ccc2[c]c(C(F)(F)F)oc2c1 + hydrogen atom, [H] | 121.5
C-F: CC(=O)c1ccc2cc([C](F)F)oc2c1 + fluorine atom, [F] | 116.3
C-H: CC(=O)c1[c]c2oc(C(F)(F)F)cc2cc1 + hydrogen atom, [H] | 114.6
C-C: CC(=O)c1ccc2c[c]oc2c1 + F[C](F)F | 114.2
C-H: CC(=O)c1c[c]c2cc(C(F)(F)F)oc2c1 + hydrogen atom, [H] | 113.8
C-H: CC(=O)c1[c]cc2cc(C(F)(F)F)oc2c1 + hydrogen atom, [H] | 112.7
C-C: acetyl radical, C[C]=O + FC(F)(F)c1cc2cc[c]cc2o1 | 98.2
C-H: [CH2]C(=O)c1ccc2cc(C(F)(F)F)oc2c1 + hydrogen atom, [H] | 96.8
C-C: methyl radical, [CH3] + O=[C]c1ccc2cc(C(F)(F)F)oc2c1 | 85.3

### COC(=O)C1CN(C(F)(F)F)CCO1

C-F: COC(=O)C1CN([C](F)F)CCO1 + fluorine atom, [F] | 125.3
C-O: methoxy radical, C[O] + O=[C]C1CN(C(F)(F)F)CCO1 | 100.1
C-H: [CH2]OC(=O)C1CN(C(F)(F)F)CCO1 + hydrogen atom, [H] | 100.0
C-H: COC(=O)C1CN(C(F)(F)F)C[CH]O1 + hydrogen atom, [H] | 98.3
C-H: COC(=O)C1CN(C(F)(F)F)[CH]CO1 + hydrogen atom, [H] | 97.0
C-N: COC(=O)C1C[N]CCO1 + F[C](F)F | 96.8
C-H: COC(=O)C1[CH]N(C(F)(F)F)CCO1 + hydrogen atom, [H] | 96.2
C-O: methyl radical, [CH3] + [O]C(=O)C1CN(C(F)(F)F)CCO1 | 89.0
C-C: CO[C]=O + FC(F)(F)N1C[CH]OCC1 | 88.8

### C#Cc1cnsc1

C-C: [C]#C + [c]1cnsc1 | 142.8
C-H: [C]#Cc1cnsc1 + hydrogen atom, [H] | 131.0
C-H: C#Cc1[c]snc1 + hydrogen atom, [H] | 118.1
C-H: C#Cc1[c]nsc1 + hydrogen atom, [H] | 111.9

### CC(CCC(N)=O)C(=O)O

N-H: CC(CCC([NH])=O)C(=O)O + hydrogen atom, [H] | 113.8
O-H: CC(CCC(N)=O)C([O])=O + hydrogen atom, [H] | 109.7
C-O: CC([C]=O)CCC(N)=O + hydroxyl radical, [OH] | 109.7
C-H: [CH2]C(CCC(N)=O)C(=O)O + hydrogen atom, [H] | 102.5
C-N: CC(CC[C]=O)C(=O)O + amino radical, [NH2] | 100.3
C-H: CC([CH]CC(N)=O)C(=O)O + hydrogen atom, [H] | 98.9
C-H: CC(C[CH]C(N)=O)C(=O)O + hydrogen atom, [H] | 96.1
C-C: C[CH]CCC(N)=O + O=[C]O | 93.4
C-H: C[C](CCC(N)=O)C(=O)O + hydrogen atom, [H] | 90.7
C-C: [CH2]CC(C)C(=O)O + N[C]=O | 89.3
C-C: [CH2]C(C)C(=O)O + [CH2]C(N)=O | 88.7
C-C: methyl radical, [CH3] + NC(=O)CC[CH]C(=O)O | 84.0
C-C: C[CH]C(=O)O + [CH2]CC(N)=O | 83.8

### CS(=O)(=O)c1cc(CN)ccn1

C-H: CS(=O)(=O)c1[c]c(CN)ccn1 + hydrogen atom, [H] | 115.6
C-H: CS(=O)(=O)c1cc(CN)[c]cn1 + hydrogen atom, [H] | 114.5
C-H: CS(=O)(=O)c1cc(CN)c[c]n1 + hydrogen atom, [H] | 108.5
C-H: [CH2]S(=O)(=O)c1cc(CN)ccn1 + hydrogen atom, [H] | 104.7
N-H: CS(=O)(=O)c1cc(C[NH])ccn1 + hydrogen atom, [H] | 100.1
C-C: CS(=O)(=O)c1c[c]ccn1 + [CH2]N | 96.5
C-H: CS(=O)(=O)c1cc([CH]N)ccn1 + hydrogen atom, [H] | 78.0
C-S: C[S](=O)=O + NCc1c[c]ncc1 | 77.3
C-N: [CH2]c1ccnc(S(C)(=O)=O)c1 + amino radical, [NH2] | 74.6
C-S: methyl radical, [CH3] + NCc1ccnc([S](=O)=O)c1 | 73.0